## Geometry and vibrations (computed, gas phase, Å, at the energy minimum)

### Nc1ccc(CN(C=O)CCCl)cc1, C10H13ClN2O

Vibrational wavenumbers, cm⁻¹: 19, 25, 51, 56, 103, 147, 185, 235, 274, 285, 310, 336, 348, 386, 406, 416, 500, 505, 551, 616, 648, 676, 698, 746, 791, 818, 832, 840, 860, 929, 949, 973, 982, 1012, 1026, 1033, 1062, 1094, 1144, 1179, 1198, 1229, 1237, 1245, 1307, 1308, 1330, 1352, 1356, 1390, 1404, 1426, 1460, 1473, 1484, 1488, 1500, 1561, 1636, 1658, 1676, 1737, 2987, 3048, 3057, 3097, 3099, 3120, 3165, 3168, 3170, 3182, 3185, 3572, 3675
Zero-point energy: 580 kJ/mol
Entropy at 298.15 K (vibrations below 60 cm^-1 counted as 60): 494.3 J/(mol K)
Rotational constants (GHz): 1.035, 0.316, 0.266

27
Nc1ccc(CN(C=O)CCCl)cc1
H -1.31 2.44 0.32
H -1.09 3.66 -1.76
H -3.47 -0.42 0.13
N 3.67 -1.55 2.09
C 1.26 -1.28 2.00
C -1.11 1.87 -0.58
C 0.13 -0.89 -0.10
C -1.13 -0.63 -0.88
H -1.85 -1.44 -0.74
C -3.04 0.59 0.06
H -2.65 2.82 -1.73
H -0.90 -0.58 -1.95
H 1.21 -1.38 3.08
C 2.53 -1.22 -0.03
H 1.41 -0.87 -1.82
H 3.54 -2.00 2.97
H 4.42 -1.96 1.57
C -1.57 2.69 -1.76
C 1.36 -0.99 -0.75
H -0.04 1.67 -0.64
H 3.48 -1.28 -0.55
Cl -1.17 1.91 -3.31
O -3.64 1.59 0.42
N -1.80 0.60 -0.47
C 2.49 -1.37 1.35
C 0.10 -1.04 1.28
H -0.84 -0.96 1.81

### O=S(=O)(c1ccc2ccnnc2c1)c1cnn[nH]1, C10H7N5O2S

Vibrational wavenumbers, cm⁻¹: 22, 36, 50, 103, 132, 166, 179, 205, 259, 308, 318, 345, 391, 399, 477, 483, 512, 519, 547, 614, 625, 648, 655, 683, 699, 729, 794, 800, 817, 871, 875, 892, 940, 976, 983, 989, 997, 1040, 1043, 1082, 1090, 1117, 1132, 1167, 1186, 1202, 1208, 1268, 1279, 1290, 1298, 1359, 1400, 1415, 1432, 1452, 1464, 1526, 1552, 1580, 1626, 1660, 3190, 3193, 3212, 3215, 3216, 3287, 3636
Zero-point energy: 454 kJ/mol
Entropy at 298.15 K (vibrations below 60 cm^-1 counted as 60): 494.4 J/(mol K)
Rotational constants (GHz): 0.804, 0.227, 0.220

25
O=S(=O)(c1ccc2ccnnc2c1)c1cnn[nH]1
H -3.62 1.45 -1.02
C 1.50 -3.25 0.77
C 0.16 0.36 -0.84
C -3.03 2.05 -0.35
C 1.00 -2.08 0.19
N -1.48 3.14 0.67
H -0.63 -2.94 -0.94
H -0.63 3.61 0.93
S -0.40 1.90 -1.49
C -0.54 -0.83 -1.19
O -0.99 1.65 -2.77
C 1.25 0.35 -0.01
N -3.56 2.66 0.74
C 1.69 -0.89 0.52
H -1.37 -0.77 -1.87
C 2.59 -3.14 1.59
H 1.79 1.25 0.23
H 3.04 -4.00 2.08
N 3.21 -1.96 1.87
H 1.04 -4.21 0.58
O 0.63 2.87 -1.30
C -0.12 -2.03 -0.68
N 2.77 -0.86 1.34
N -2.61 3.33 1.35
C -1.69 2.35 -0.41

### c1nscc1OC[C@@H]1CCCCOCC1, C11H17NO2S

Vibrational wavenumbers, cm⁻¹: 30, 42, 58, 102, 142, 160, 198, 217, 224, 285, 296, 318, 343, 386, 432, 463, 491, 500, 538, 558, 631, 638, 727, 748, 778, 793, 804, 829, 860, 880, 884, 887, 932, 970, 989, 997, 1005, 1036, 1065, 1073, 1113, 1132, 1147, 1162, 1187, 1194, 1210, 1246, 1251, 1263, 1288, 1301, 1312, 1316, 1340, 1359, 1384, 1390, 1399, 1405, 1415, 1422, 1423, 1424, 1441, 1481, 1486, 1492, 1501, 1509, 1515, 1522, 1591, 2990, 2992, 3015, 3018, 3022, 3025, 3028, 3040, 3047, 3059, 3068, 3073, 3084, 3091, 3105, 3211, 3261
Zero-point energy: 718 kJ/mol
Entropy at 298.15 K (vibrations below 60 cm^-1 counted as 60): 494.5 J/(mol K)
Rotational constants (GHz): 1.686, 0.192, 0.182

32
c1nscc1OC[C@@H]1CCCCOCC1
H 0.72 3.47 -0.79
H 0.09 -1.29 1.54
C 0.60 -0.38 1.22
C -0.00 0.11 -0.09
H -1.06 0.37 0.07
H -1.24 2.25 1.20
C 0.04 2.67 -0.48
C 0.74 1.32 -0.69
C -0.20 -3.36 -2.66
C -0.46 2.96 0.93
C 0.58 0.60 2.38
H 1.00 0.12 3.26
C -1.56 -4.32 -1.08
H 0.16 3.20 2.98
H -0.45 0.88 2.63
S -0.62 -4.91 -3.23
C -0.80 -3.17 -1.44
H -0.82 2.73 -1.15
H 0.84 1.18 -1.77
H -2.13 -4.40 -0.16
C 0.62 2.96 2.01
O 1.35 1.76 2.10
H -0.41 -0.67 -2.06
H -0.93 3.94 0.95
H 1.36 3.73 1.79
C 0.01 -1.01 -1.11
H 0.44 -2.69 -3.21
H 1.04 -1.34 -1.29
H 1.65 -0.65 1.03
O -0.75 -2.10 -0.62
N -1.55 -5.32 -1.94
H 1.74 1.36 -0.28